Enthalpies of homolysis of OCN1CCOC(S)C1 (calculated, gas phase, 298.15 K, ±0.5 kcal/mol)

bond,radicals formed,enthalpy of homolysis (kcal/mol)
O-H,[O]CN1CCOC(S)C1 + [H] (hydrogen atom),105.0
C-H,OCN1C[CH]OC(S)C1 + [H] (hydrogen atom),97.5
C-H,O[CH]N1CCOC(S)C1 + [H] (hydrogen atom),95.4
C-H,OCN1CCO[C](S)C1 + [H] (hydrogen atom),94.4
C-H,OCN1[CH]COC(S)C1 + [H] (hydrogen atom),94.0
C-H,OCN1[CH]C(S)OCC1 + [H] (hydrogen atom),91.4
C-O,[OH] (hydroxyl radical) + [CH2]N1CCOC(S)C1,90.8
S-H,OCN1CCOC([S])C1 + [H] (hydrogen atom),87.7
C-N,[CH2]O + SC1C[N]CCO1,82.9
C-S,OCN1C[CH]OCC1 + [SH] (sulfanyl radical),73.7